Molecules in contact, calculated (isolated molecules, best geometry found, against the relaxed molecules far apart, machine-learned potential, ±0.004 eV):

| pair | binding energy (eV) | closest contact |
| --- | --- | --- |
| C=C[C@@H](F)CS with formaldehyde, C=O | 0.123 | H···O 2.59 Å |
| OC=O with dimethyl sulfone, CS(C)(=O)=O | 0.552 | H···O 1.74 Å |
| CCCN(C)C with hydrogen fluoride, F | 0.638 | N···H 1.60 Å |

17
C=C[C@@H](F)CS and C=O, binding energy 0.123 eV
C 1.1997 1.1321 -1.4194
C 0.8163 1.0140 -0.1510
C 1.3122 -0.0647 0.7504
F 1.9393 0.5351 1.8478
C 0.2189 -0.9526 1.3197
S -0.5466 -2.0276 0.0841
H 0.8218 1.9222 -2.0520
H 1.9025 0.4364 -1.8588
H 0.1049 1.7037 0.2879
H 2.0679 -0.6687 0.2444
H 0.6274 -1.5522 2.1291
H -0.5891 -0.3391 1.7162
H 0.5441 -2.7497 -0.1964
C -2.6066 0.3989 -0.6892
O -2.4864 0.8601 0.4197
H -1.8766 0.6093 -1.4832
H -3.4498 -0.2572 -0.9495

16
OC=O and CS(C)(=O)=O, binding energy 0.552 eV
O 2.3034 1.0100 1.1370
C 1.5991 0.5374 2.1469
O 0.5140 0.0105 2.0664
H 1.8070 0.8633 0.3001
H 2.1263 0.6820 3.0932
C -0.3207 -1.6327 -0.6815
S -0.3665 -0.0218 -1.3892
C -1.5422 0.8408 -0.4032
O 0.9251 0.5919 -1.1720
O -0.8554 -0.1111 -2.7309
H -0.0472 -1.5399 0.3663
H 0.4358 -2.1804 -1.2385
H -1.2939 -2.0984 -0.8086
H -2.5139 0.3708 -0.5259
H -1.5634 1.8568 -0.7905
H -1.2072 0.8209 0.6305

21
CCCN(C)C and F, binding energy 0.638 eV
C -0.8467 2.5358 0.8794
C -0.5607 1.0427 0.9566
C 0.0671 0.5454 -0.3340
N 0.2034 -0.9132 -0.3992
C 1.1530 -1.4161 0.5887
C 0.6254 -1.3132 -1.7381
H -1.2814 2.9000 1.8080
H 0.0662 3.1023 0.6931
H -1.5465 2.7565 0.0738
H 0.1017 0.8458 1.8002
H -1.4834 0.4889 1.1344
H -0.5672 0.8418 -1.1715
H 1.0484 1.0203 -0.4857
H 1.2329 -2.4959 0.4856
H 2.1470 -0.9723 0.4500
H 0.8031 -1.1953 1.5928
H -0.1094 -0.9747 -2.4653
H 0.6903 -2.3979 -1.7886
H 1.6029 -0.8878 -1.9959
F -2.1103 -1.9481 0.0381
H -1.2359 -1.5649 -0.1225